**Conformers, computed (isolated molecules, atoms numbered as in the SMILES, hydrogens last, machine-learned potential, ±0.4 kJ/mol)**

CCc1nccc(NS(=O)(=O)c2ccc(N(C)C)cc2NC)n1

conformer  shape                                                                                                                               ΔE (kJ/mol)
1          C1-C2-C3-N4 95°; C6-C7-N8-S9 -38°; C7-N8-S9-O10 61°; N8-S9-C12-C13 107°; C14-C15-N16-C17 -12°; hydrogen bond N21-H···O11 2.03 Å     0.00
2          C1-C2-C3-N4 -101°; C6-C7-N8-S9 -35°; C7-N8-S9-O10 60°; N8-S9-C12-C13 108°; C14-C15-N16-C17 -168°; hydrogen bond N21-H···O11 2.03 Å  0.62
3          C1-C2-C3-N4 97°; C6-C7-N8-S9 37°; C7-N8-S9-O10 170°; N8-S9-C12-C13 -108°; C14-C15-N16-C17 169°; hydrogen bond N21-H···O10 2.03 Å    0.62
4          C1-C2-C3-N4 2°; C6-C7-N8-S9 37°; C7-N8-S9-O10 -61°; N8-S9-C12-C13 -107°; C14-C15-N16-C17 12°; hydrogen bond N21-H···O11 2.03 Å      2.37
5          C1-C2-C3-N4 -99°; C6-C7-N8-S9 69°; C7-N8-S9-O10 165°; N8-S9-C12-C13 80°; C14-C15-N16-C17 11°; hydrogen bond N21-H···O11 1.92 Å      8.89

O=C(F)CCC(=O)OC(F)(F)F

conformer  shape                                                                                      ΔE (kJ/mol)
1          O1-C2-C4-C5 5°; C2-C4-C5-C6 68°; C4-C5-C6-O7 14°; C5-C6-O8-C9 -178°; C6-O8-C9-F10 180°     0.00
2          O1-C2-C4-C5 0°; C2-C4-C5-C6 -180°; C4-C5-C6-O7 0°; C5-C6-O8-C9 -180°; C6-O8-C9-F10 -61°    2.23
3          O1-C2-C4-C5 -2°; C2-C4-C5-C6 59°; C4-C5-C6-O7 -152°; C5-C6-O8-C9 180°; C6-O8-C9-F10 -63°   6.39
4          O1-C2-C4-C5 -152°; C2-C4-C5-C6 59°; C4-C5-C6-O7 0°; C5-C6-O8-C9 -180°; C6-O8-C9-F10 -180°  7.32
5          O1-C2-C4-C5 -122°; C2-C4-C5-C6 -177°; C4-C5-C6-O7 3°; C5-C6-O8-C9 -179°; C6-O8-C9-F10 61°  8.23

NC(=O)[C@@H]1CN[C@@H](C(=O)c2cccnn2)N[C@@H]1CCO

conformer  shape                                                                                                                                                                                                                                                  ΔE (kJ/mol)
1          H21-N1-C2-O3 11°; N1-C2-C4-C5 43°; N6-C7-C8-O9 126°; C7-C8-C10-C11 180°; N16-C17-C18-C19 53°; C2 on C4 axial; C8 on C7 axial; C18 on C17 equatorial; hydrogen bond N1-H···N6 2.05 Å; hydrogen bond N6-H···N15 2.20 Å; hydrogen bond O20-H···O9 2.27 Å  0.00
2          H21-N1-C2-O3 10°; N1-C2-C4-C5 42°; N6-C7-C8-O9 0°; C7-C8-C10-C11 -151°; N16-C17-C18-C19 43°; C2 on C4 axial; C8 on C7 axial; C18 on C17 equatorial; hydrogen bond N1-H···N6 2.05 Å                                                                     5.00
3          H21-N1-C2-O3 -5°; N1-C2-C4-C5 38°; N6-C7-C8-O9 134°; C7-C8-C10-C11 174°; N16-C17-C18-C19 177°; C2 on C4 axial; C8 on C7 axial; C18 on C17 equatorial; hydrogen bond N1-H···N6 2.08 Å; hydrogen bond N6-H···N15 2.18 Å                                  14.61
4          H21-N1-C2-O3 -6°; N1-C2-C4-C5 34°; N6-C7-C8-O9 140°; C7-C8-C10-C11 169°; N16-C17-C18-C19 71°; C2 on C4 axial; C8 on C7 axial; C18 on C17 equatorial; hydrogen bond N1-H···N6 2.07 Å; hydrogen bond N6-H···N15 2.17 Å                                   15.48
5          H21-N1-C2-O3 -165°; N1-C2-C4-C5 62°; N6-C7-C8-O9 125°; C7-C8-C10-C11 172°; N16-C17-C18-C19 -177°; hydrogen bond N1-H···N16 2.19 Å; hydrogen bond N6-H···N15 2.27 Å                                                                                     22.83

NC(=O)[C@@H]1CN[C@@H](C(=O)c2cccnn2)N[C@H]1CCO

conformer  shape                                                                                                                                                                                                                                ΔE (kJ/mol)
1          H21-N1-C2-O3 173°; N1-C2-C4-C5 -108°; N6-C7-C8-O9 14°; C7-C8-C10-C11 177°; N16-C17-C18-C19 67°; C2 on C4 equatorial; C8 on C7 equatorial; C18 on C17 equatorial; hydrogen bond N16-H···N15 2.28 Å; hydrogen bond O20-H···N16 1.97 Å  0.00
2          H21-N1-C2-O3 161°; N1-C2-C4-C5 -137°; N6-C7-C8-O9 15°; C7-C8-C10-C11 173°; N16-C17-C18-C19 57°; C2 on C4 equatorial; C8 on C7 equatorial; C18 on C17 equatorial; hydrogen bond N1-H···O20 2.03 Å; hydrogen bond N16-H···N15 2.27 Å   1.06
3          H21-N1-C2-O3 4°; N1-C2-C4-C5 63°; N6-C7-C8-O9 15°; C7-C8-C10-C11 177°; N16-C17-C18-C19 65°; C2 on C4 equatorial; C8 on C7 equatorial; C18 on C17 equatorial; hydrogen bond N16-H···N15 2.30 Å; hydrogen bond O20-H···N16 2.03 Å      8.57
4          H21-N1-C2-O3 9°; N1-C2-C4-C5 -138°; N6-C7-C8-O9 136°; C7-C8-C10-C11 169°; N16-C17-C18-C19 57°; C2 on C4 equatorial; C8 on C7 equatorial; C18 on C17 equatorial; hydrogen bond N1-H···O20 2.02 Å; hydrogen bond N6-H···N15 2.16 Å     11.33
5          H21-N1-C2-O3 -166°; N1-C2-C4-C5 102°; N6-C7-C8-O9 -115°; C7-C8-C10-C11 -180°; N16-C17-C18-C19 -87°; C2 on C4 equatorial; C8 on C7 equatorial; C18 on C17 equatorial; hydrogen bond N1-H···O20 2.23 Å                                 12.37

NC(=O)[C@@H]1CN[C@H](C(=O)c2cccnn2)N[C@H]1CCO

conformer  shape                                                                                                                                                                                                                         ΔE (kJ/mol)
1          H21-N1-C2-O3 10°; N1-C2-C4-C5 -135°; N6-C7-C8-O9 -4°; C7-C8-C10-C11 175°; N16-C17-C18-C19 56°; C2 on C4 equatorial; C8 on C7 axial; C18 on C17 equatorial; hydrogen bond N1-H···O20 2.04 Å; hydrogen bond N16-H···N15 2.24 Å  0.00
2          H21-N1-C2-O3 1°; N1-C2-C4-C5 30°; N6-C7-C8-O9 -18°; C7-C8-C10-C11 -177°; N16-C17-C18-C19 57°; C2 on C4 equatorial; C8 on C7 axial; C18 on C17 equatorial; hydrogen bond O20-H···O3 1.91 Å                                     2.64
3          H21-N1-C2-O3 180°; N1-C2-C4-C5 -85°; N6-C7-C8-O9 -23°; C7-C8-C10-C11 165°; N16-C17-C18-C19 -174°; hydrogen bond O20-H···O3 1.99 Å                                                                                             3.29
4          H21-N1-C2-O3 10°; N1-C2-C4-C5 67°; N6-C7-C8-O9 -26°; C7-C8-C10-C11 179°; N16-C17-C18-C19 -81°; C2 on C4 equatorial; C8 on C7 axial; C18 on C17 equatorial; hydrogen bond N16-H···O20 2.13 Å                                   6.16
5          H21-N1-C2-O3 170°; N1-C2-C4-C5 -108°; N6-C7-C8-O9 -27°; C7-C8-C10-C11 161°; N16-C17-C18-C19 -134°; C2 on C4 equatorial; C8 on C7 axial; C18 on C17 equatorial; hydrogen bond O20-H···O3 1.94 Å                                12.92

C(=N\C1CCCCC1)/c1ccccc1

conformer  shape                                                       ΔE (kJ/mol)
1          C1-N2-C3-C4 -120°; N2-C1-C9-C10 -180°; N2 on C3 equatorial  0.00
2          C1-N2-C3-C4 63°; N2-C1-C9-C10 0°; N2 on C3 equatorial       12.87
3          C1-N2-C3-C4 -112°; N2-C1-C9-C10 180°                        24.73
4          C1-N2-C3-C4 115°; N2-C1-C9-C10 0°                           26.02